## Vibrations of NS(=O)(=O)[C@@H]1C[C@@H]2[C@H]3NCC[C@H]3N[C@H]2C1, C9H17N3O2S, calculated (isolated molecules, harmonic)

Vibrational wavenumbers, cm⁻¹: 43, 58, 77, 111, 165, 186, 226, 256, 259, 279, 304, 376, 409, 439, 483, 493, 522, 542, 570, 603, 615, 638, 652, 726, 748, 828, 836, 856, 870, 894, 912, 930, 942, 950, 959, 997, 1007, 1031, 1060, 1078, 1087, 1094, 1124, 1139, 1159, 1167, 1175, 1183, 1190, 1204, 1223, 1240, 1266, 1274, 1291, 1300, 1307, 1319, 1330, 1340, 1352, 1369, 1380, 1400, 1426, 1430, 1438, 1469, 1482, 1497, 1506, 1510, 1592, 2944, 3019, 3025, 3047, 3057, 3061, 3066, 3078, 3101, 3110, 3121, 3123, 3136, 3516, 3530, 3538, 3651
Zero-point energy: 173.4 kcal/mol
Entropy at 298.15 K (vibrations below 60 cm^-1 counted as 60): 479.0 J/(mol K)
Rotational constants (GHz): 1.558, 0.283, 0.265